# Geometry, calculated (gas phase, Å, at the energy minimum)

## CC(=O)[C@H]1CS[C@H](C[C@H]2CCC[C@@H](Oc3ncno3)C2)N1C, C15H23N3O3S

Rotational constants (GHz): 0.428, 0.128, 0.109

45
CC(=O)[C@H]1CS[C@H](C[C@H]2CCC[C@@H](Oc3ncno3)C2)N1C C15H23N3O3S
C -0.008 2.946 -1.639
C 0.317 2.342 -2.979
O 1.215 2.759 -3.673
C -0.595 1.202 -3.451
C 0.005 0.435 -4.645
S 0.861 -0.998 -3.929
C 0.349 -0.500 -2.217
C 0.251 -1.704 -1.302
C -0.133 -1.363 0.137
C -0.401 -2.639 0.934
C -0.777 -2.332 2.379
C 0.299 -1.492 3.062
C 0.540 -0.230 2.261
O 1.635 0.535 2.836
C 1.332 1.254 3.886
N 0.183 1.428 4.470
C 0.541 2.291 5.475
N 1.795 2.627 5.521
O 2.348 1.916 4.429
C 0.944 -0.532 0.835
N -0.865 0.281 -2.353
C -2.057 -0.521 -2.618
H -1.081 3.101 -1.537
H 0.531 3.881 -1.528
H 0.281 2.256 -0.847
H -1.534 1.684 -3.738
H -0.775 0.084 -5.317
H 0.702 1.069 -5.185
H 1.129 0.174 -1.859
H -0.465 -2.415 -1.718
H 1.221 -2.209 -1.306
H -1.054 -0.771 0.118
H 0.500 -3.261 0.916
H -1.193 -3.214 0.450
H -0.932 -3.255 2.937
H -1.725 -1.788 2.399
H 1.237 -2.052 3.110
H 0.005 -1.235 4.078
H -0.349 0.404 2.283
H -0.157 2.681 6.196
H 1.125 0.406 0.310
H 1.887 -1.088 0.847
H -2.316 -1.106 -1.739
H -2.884 0.155 -2.824
H -1.932 -1.203 -3.467

## CC(=O)[C@H]1CS[C@H](C[C@@H]2CCC[C@H](Oc3ncno3)C2)N1C, C15H23N3O3S

Rotational constants (GHz): 0.425, 0.121, 0.105

45
CC(=O)[C@H]1CS[C@H](C[C@@H]2CCC[C@H](Oc3ncno3)C2)N1C C15H23N3O3S
C 2.907 -0.991 -3.224
C 1.878 -2.076 -3.056
O 2.153 -3.161 -2.598
C 0.461 -1.764 -3.558
C -0.575 -2.760 -3.008
S -1.239 -1.994 -1.503
C -0.215 -0.464 -1.779
C -0.887 0.766 -1.207
C -1.091 0.715 0.306
C -1.873 1.944 0.767
C -2.074 1.958 2.278
C -0.736 1.878 3.007
C 0.006 0.637 2.559
O 1.329 0.593 3.161
C 1.374 0.183 4.402
N 0.415 -0.232 5.176
C 1.121 -0.522 6.317
N 2.401 -0.305 6.268
O 2.584 0.183 4.952
C 0.233 0.614 1.064
N 0.078 -0.405 -3.196
C -1.029 0.074 -4.018
H 2.882 -0.600 -4.240
H 3.888 -1.394 -2.992
H 2.677 -0.155 -2.565
H 0.517 -1.830 -4.648
H -0.101 -3.709 -2.776
H -1.385 -2.912 -3.718
H 0.732 -0.639 -1.267
H -1.861 0.898 -1.681
H -0.273 1.638 -1.457
H -1.691 -0.173 0.543
H -1.323 2.843 0.468
H -2.836 1.976 0.255
H -2.607 2.858 2.582
H -2.696 1.108 2.570
H -0.125 2.752 2.765
H -0.881 1.852 4.086
H -0.531 -0.257 2.881
H 0.664 -0.905 7.213
H 0.874 1.459 0.794
H 0.766 -0.302 0.807
H -0.748 -0.031 -5.064
H -1.961 -0.475 -3.841
H -1.204 1.129 -3.823

## CC(=O)[C@H]1CS[C@H](C[C@@H]2CCC[C@@H](Oc3ncno3)C2)N1C, C15H23N3O3S

Rotational constants (GHz): 0.622, 0.105, 0.097

45
CC(=O)[C@H]1CS[C@H](C[C@@H]2CCC[C@@H](Oc3ncno3)C2)N1C C15H23N3O3S
C -1.442 0.167 -5.456
C -0.665 1.301 -4.845
O -0.367 2.297 -5.465
C -0.217 1.109 -3.403
C 0.553 2.294 -2.822
S 0.528 2.007 -1.031
C -0.789 0.689 -1.180
C -0.235 -0.698 -0.892
C 0.394 -0.860 0.488
C 1.035 -2.240 0.624
C 1.686 -2.420 1.990
C 0.671 -2.213 3.108
C -0.031 -0.873 2.987
O 0.933 0.208 3.177
C 1.252 0.471 4.417
N 0.813 -0.063 5.519
C 1.522 0.659 6.446
N 2.333 1.558 5.973
O 2.154 1.434 4.575
C -0.622 -0.646 1.610
N -1.343 0.800 -2.516
C -2.368 1.845 -2.567
H -0.817 -0.727 -5.469
H -2.311 -0.068 -4.844
H -1.737 0.426 -6.467
H 0.439 0.234 -3.402
H 0.078 3.238 -3.075
H 1.580 2.314 -3.178
H -1.572 0.934 -0.465
H -1.059 -1.411 -1.005
H 0.514 -0.948 -1.646
H 1.184 -0.111 0.592
H 1.772 -2.380 -0.169
H 0.265 -3.008 0.483
H 2.499 -1.698 2.098
H 2.128 -3.412 2.076
H -0.101 -2.985 3.055
H 1.133 -2.292 4.092
H -0.788 -0.764 3.762
H 1.432 0.506 7.508
H -1.042 0.361 1.578
H -1.451 -1.351 1.487
H -2.719 1.969 -3.590
H -3.213 1.534 -1.957
H -2.008 2.813 -2.202